Calculated bond strengths (gas phase, 298.15 K, from a machine-learned potential, ±0.6 kcal/mol):

C#CCC(=O)OC(=O)CC(C)(C)C:

| bond | radicals formed | bond dissociation enthalpy (kcal/mol) |
| --- | --- | --- |
| C-H | [C]#CCC(=O)OC(=O)CC(C)(C)C + hydrogen atom, [H] | 133.8 |
| C-C | [C]#C + [CH2]C(=O)OC(=O)CC(C)(C)C | 119.1 |
| C-H | C#CCC(=O)OC(=O)CC([CH2])(C)C + hydrogen atom, [H] | 102.5 |
| C-H | C#CCC(=O)OC(=O)[CH]C(C)(C)C + hydrogen atom, [H] | 94.4 |
| C-C | C#CCC(=O)O[C]=O + [CH2]C(C)(C)C | 92.1 |
| C-O | C#CCC([O])=O + CC(C)(C)C[C]=O | 90.7 |
| C-O | C#CC[C]=O + CC(C)(C)CC([O])=O | 90.1 |
| C-C | C#CCC(=O)OC(=O)C[C](C)C + methyl radical, [CH3] | 86.8 |
| C-H | C#C[CH]C(=O)OC(=O)CC(C)(C)C + hydrogen atom, [H] | 86.2 |
| C-C | C#CCC(=O)OC([CH2])=O + tert-butyl radical, C[C](C)C | 83.5 |
| C-C | C#C[CH2] + CC(C)(C)CC(=O)O[C]=O | 77.0 |

C#CCC(=O)OC(=O)CC(N)=O:

| bond | radicals formed | bond dissociation enthalpy (kcal/mol) |
| --- | --- | --- |
| C-H | [C]#CCC(=O)OC(=O)CC(N)=O + hydrogen atom, [H] | 133.8 |
| C-C | [C]#C + [CH2]C(=O)OC(=O)CC(N)=O | 118.7 |
| N-H | C#CCC(=O)OC(=O)CC([NH])=O + hydrogen atom, [H] | 113.5 |
| C-N | C#CCC(=O)OC(=O)C[C]=O + amino radical, [NH2] | 100.5 |
| C-H | C#CCC(=O)OC(=O)[CH]C(N)=O + hydrogen atom, [H] | 92.9 |
| C-O | C#CC[C]=O + NC(=O)CC([O])=O | 90.9 |
| C-O | C#CCC([O])=O + NC(=O)C[C]=O | 90.3 |
| C-C | C#CCC(=O)O[C]=O + [CH2]C(N)=O | 86.8 |
| C-H | C#C[CH]C(=O)OC(=O)CC(N)=O + hydrogen atom, [H] | 85.2 |
| C-C | C#CCC(=O)OC([CH2])=O + N[C]=O | 82.4 |
| C-C | C#C[CH2] + NC(=O)CC(=O)O[C]=O | 76.9 |